Tautomers (calculated, gas phase, 298.15 K, machine-learned potential, ±0.5 kcal/mol)

{"tautomer_a": "O=CC1C=CC2=NC(Br)=NC2=C1", "tautomer_b": "O=Cc1ccc2nc(Br)[nH]c2c1", "delta_h_a_to_b_kcal_per_mol": -36.8, "delta_g_a_to_b_kcal_per_mol": -36.1, "b_at_equilibrium": ">99"}
{"tautomer_a": "OC=c1ccc2c(c1)N=C(Br)N=2", "tautomer_b": "O=Cc1ccc2nc(Br)[nH]c2c1", "delta_h_a_to_b_kcal_per_mol": -28.3, "delta_g_a_to_b_kcal_per_mol": -28.4, "b_at_equilibrium": ">99"}
{"tautomer_a": "O=Cc1ccc2[nH]c(Br)nc2c1", "tautomer_b": "O=Cc1ccc2nc(Br)[nH]c2c1", "delta_h_a_to_b_kcal_per_mol": 0.0, "delta_g_a_to_b_kcal_per_mol": 0.0, "b_at_equilibrium": 51}